# Calculated reaction enthalpies from bond strengths (isolated molecules, 298.15 K, bond dissociation enthalpies in kJ/mol, ±1.8 kJ/mol)

C=C(C)C(C)F + hydrogen fluoride, F -> C=C(C)F + CCF: ΔH 46.2 kJ/mol
  broken: C-C in C=C(C)C(C)F 413.0, F-H in hydrogen fluoride, F 570.3
  formed: C-F in C=C(C)F 522.1, C-H in CCF 415.0